**Calculated bonds broken and formed (gas phase, 298.15 K, bond dissociation enthalpies in kJ/mol, ±2 kJ/mol)**

CC(=O)CC(O)C(N)=O + CCl (chloromethane) -> CC(=O)C(C)C(O)C(N)=O + Cl (hydrogen chloride)
Broken: C-H in CC(=O)CC(O)C(N)=O 385.8, C-Cl in CCl (chloromethane) 349.7
Formed: C-C in CC(=O)C(C)C(O)C(N)=O 340.3, H-Cl in Cl (hydrogen chloride) 431.1
ΔH = 735.5 - 771.4 = -35.9 kJ/mol

CC(=O)CC(O)C1CCC1 + BrBr (bromine) -> Br (hydrogen bromide) + CC(=O)C(Br)C(O)C1CCC1
Broken: H-C in CC(=O)CC(O)C1CCC1 392.3, Br-Br in BrBr (bromine) 192.5
Formed: H-Br in Br (hydrogen bromide) 364.7, C-Br in CC(=O)C(Br)C(O)C1CCC1 261.7
ΔH = 584.8 - 626.4 = -41.6 kJ/mol

CC(=O)CC(O)C=O + BrBr (bromine) -> CC(=O)Br + O=CC(O)CBr
Broken: C-C in CC(=O)CC(O)C=O 355.3, Br-Br in BrBr (bromine) 192.5
Formed: C-Br in CC(=O)Br 290.0, C-Br in O=CC(O)CBr 294.3
ΔH = 547.8 - 584.3 = -36.5 kJ/mol

CC(=O)CC(O)CC(=O)CCc1ccccc1 + O (water) -> CC(=O)CC(O)CO + O=CCCc1ccccc1
Broken: C-C in CC(=O)CC(O)CC(=O)CCc1ccccc1 368.2, O-H in O (water) 496.4
Formed: C-O in CC(=O)CC(O)CO 406.4, C-H in O=CCCc1ccccc1 372.7
ΔH = 864.6 - 779.1 = 85.5 kJ/mol

CC(=O)CC(O)F + N (ammonia) -> CC(N)=O (acetamide) + CC(O)F
Broken: C-C in CC(=O)CC(O)F 362.5, N-H in N (ammonia) 448.6
Formed: C-N in CC(N)=O (acetamide) 410.2, C-H in CC(O)F 435.6
ΔH = 811.1 - 845.8 = -34.7 kJ/mol

CC(=O)CC(O)NC(C)=O + ClCl (chlorine) -> Cl (hydrogen chloride) + CC(=O)CC(O)NC(=O)CCl
Broken: H-C in CC(=O)CC(O)NC(C)=O 411.5, Cl-Cl in ClCl (chlorine) 242.0
Formed: H-Cl in Cl (hydrogen chloride) 431.1, C-Cl in CC(=O)CC(O)NC(=O)CCl 323.4
ΔH = 653.5 - 754.5 = -101.0 kJ/mol